Dissociation curves, calculated (isolated molecules, molecules kept rigid in the shapes that they have in contact, zero with the same shapes far apart, ±0.1 kcal/mol)

COCOC[SiH3] and CSC, O···S

distance (Å): interaction energy (kcal/mol)
2.88: -1.9
3.08: -3.2
3.28: -3.6
3.48: -3.4
3.68: -3.0
3.98: -2.4
4.28: -1.8
4.78: -1.1
5.28: -0.7
6.28: -0.3
7.28: -0.1
9.28: 0.0

N[C@@H](F)Cl and NC=O, N···O

2.53: -4.9
2.73: -8.7
2.93: -9.5
3.13: -9.0
3.33: -8.0
3.63: -6.2
3.93: -4.5
4.43: -2.6
4.93: -1.5
5.93: -0.5
6.93: -0.2
8.93: -0.1

c1ccoc1 and OCCO, C···H

2.01: -1.7
2.21: -3.8
2.41: -4.3
2.61: -4.1
2.81: -3.6
3.11: -2.7
3.41: -2.1
3.91: -1.3
4.41: -0.8
5.41: -0.4
6.41: -0.2
8.41: -0.1

OC(O)CCCl and OC=O, H···O

1.55: -2.7
1.75: -7.0
1.95: -7.9
2.15: -7.4
2.35: -6.4
2.65: -4.9
2.95: -3.6
3.45: -2.2
3.95: -1.4
4.95: -0.6
5.95: -0.3
7.95: -0.1

CF and FF, F···F

2.25: 0.2
2.45: -0.9
2.65: -1.1
2.85: -1.0
3.05: -0.9
3.35: -0.6
3.65: -0.4
4.15: -0.2
4.65: -0.1
5.65: 0.0
6.65: 0.0
8.65: 0.0

C=C=CB(O)O and CN(C)C, H···N

1.40: -3.4
1.60: -10.0
1.80: -11.4
2.00: -10.7
2.20: -9.2
2.50: -6.8
2.80: -4.9
3.30: -2.7
3.80: -1.6
4.80: -0.6
5.80: -0.3
7.80: -0.1